## Calculated vibrations (gas phase, harmonic)

### Nc1ccc([C@@H]2N[C@@H]2C(F)F)cc1, C9H10F2N2

Frequencies (harmonic, cm-1): 27, 50, 63, 132, 166, 225, 279, 300, 344, 384, 407, 416, 459, 506, 529, 591, 606, 632, 650, 717, 764, 832, 839, 852, 906, 934, 942, 961, 983, 1011, 1034, 1091, 1103, 1111, 1142, 1144, 1170, 1195, 1214, 1250, 1264, 1306, 1331, 1352, 1353, 1380, 1432, 1469, 1512, 1564, 1632, 1658, 1676, 3130, 3137, 3166, 3168, 3173, 3184, 3203, 3545, 3570, 3674
Zero-point energy: 478 kJ/mol
Entropy at 298.15 K (vibrations below 60 cm^-1 counted as 60): 446.8 J/(mol K)
Rotational constants (GHz): 1.572, 0.429, 0.407

### C=C(NC(C)(C)C)c1cc(F)sn1, C9H13FN2S

Frequencies (harmonic, cm-1): 34, 40, 102, 120, 162, 198, 210, 241, 254, 283, 299, 341, 357, 372, 395, 452, 469, 479, 493, 523, 548, 581, 677, 692, 743, 755, 788, 789, 832, 858, 925, 934, 944, 961, 964, 1048, 1053, 1073, 1132, 1231, 1254, 1262, 1272, 1312, 1401, 1403, 1426, 1436, 1452, 1470, 1482, 1493, 1493, 1506, 1511, 1526, 1573, 1596, 1674, 3033, 3040, 3046, 3109, 3114, 3118, 3127, 3136, 3142, 3202, 3260, 3291, 3585
Zero-point energy: 551 kJ/mol
Entropy at 298.15 K (vibrations below 60 cm^-1 counted as 60): 478.6 J/(mol K)
Rotational constants (GHz): 1.734, 0.333, 0.298

### C=CCN(C(=O)O)[Si](C)(C)C, C7H15NO2Si

Frequencies (harmonic, cm-1): 48, 65, 92, 114, 132, 143, 152, 165, 187, 200, 218, 229, 238, 251, 350, 367, 434, 521, 556, 558, 625, 655, 686, 700, 705, 737, 775, 776, 805, 870, 870, 874, 914, 936, 949, 1018, 1066, 1070, 1200, 1228, 1286, 1289, 1295, 1318, 1325, 1396, 1446, 1452, 1455, 1465, 1465, 1467, 1474, 1483, 1505, 1698, 1762, 3028, 3031, 3032, 3064, 3101, 3107, 3108, 3110, 3117, 3136, 3137, 3148, 3159, 3245, 3810
Zero-point energy: 565 kJ/mol
Entropy at 298.15 K (vibrations below 60 cm^-1 counted as 60): 497.7 J/(mol K)
Rotational constants (GHz): 1.137, 0.870, 0.661

### CN[C@@H]1C[C@@H]([N+](=O)[O-])C[C@@H](OC(F)(F)F)NO1, C7H12F3N3O4

Frequencies (harmonic, cm-1): 29, 33, 54, 72, 82, 106, 121, 167, 168, 183, 237, 263, 281, 289, 296, 352, 405, 424, 448, 521, 554, 573, 622, 624, 662, 678, 701, 727, 746, 790, 823, 839, 871, 903, 923, 966, 986, 1005, 1018, 1059, 1074, 1119, 1135, 1161, 1166, 1177, 1183, 1213, 1263, 1278, 1290, 1322, 1326, 1329, 1364, 1374, 1386, 1390, 1398, 1415, 1424, 1464, 1483, 1497, 1502, 1507, 1511, 1538, 1612, 3013, 3060, 3082, 3084, 3089, 3091, 3114, 3127, 3136, 3145, 3536, 3549
Zero-point energy: 583 kJ/mol
Entropy at 298.15 K (vibrations below 60 cm^-1 counted as 60): 539.0 J/(mol K)
Rotational constants (GHz): 0.596, 0.302, 0.222

### CN[C@@H]1C[C@@H]([N+](=O)[O-])C[C@H](OC(F)(F)F)NO1, C7H12F3N3O4

Frequencies (harmonic, cm-1): 24, 27, 38, 56, 68, 106, 114, 176, 187, 208, 237, 258, 264, 279, 299, 394, 413, 444, 450, 516, 530, 541, 583, 616, 632, 683, 712, 724, 762, 799, 843, 873, 874, 907, 936, 953, 977, 999, 1023, 1071, 1076, 1108, 1132, 1161, 1168, 1175, 1180, 1193, 1262, 1282, 1290, 1318, 1324, 1331, 1362, 1380, 1384, 1391, 1405, 1412, 1421, 1463, 1480, 1499, 1501, 1505, 1513, 1538, 1611, 3030, 3056, 3074, 3079, 3093, 3099, 3123, 3130, 3132, 3142, 3524, 3534
Zero-point energy: 583 kJ/mol
Entropy at 298.15 K (vibrations below 60 cm^-1 counted as 60): 540.3 J/(mol K)
Rotational constants (GHz): 0.575, 0.321, 0.239

### CN[C@@H]1C[C@H]([N+](=O)[O-])C[C@@H](OC(F)(F)F)NO1, C7H12F3N3O4

Frequencies (harmonic, cm-1): 33, 33, 47, 68, 77, 100, 116, 157, 173, 208, 228, 253, 286, 298, 330, 368, 420, 434, 449, 515, 554, 582, 611, 622, 650, 674, 691, 721, 741, 776, 821, 828, 873, 885, 901, 966, 1001, 1012, 1016, 1056, 1082, 1109, 1127, 1160, 1167, 1180, 1194, 1226, 1259, 1269, 1296, 1311, 1323, 1348, 1366, 1373, 1378, 1401, 1406, 1421, 1430, 1463, 1472, 1485, 1494, 1500, 1511, 1535, 1612, 3021, 3065, 3078, 3085, 3094, 3111, 3122, 3133, 3136, 3140, 3537, 3542
Zero-point energy: 583 kJ/mol
Entropy at 298.15 K (vibrations below 60 cm^-1 counted as 60): 539.0 J/(mol K)
Rotational constants (GHz): 0.563, 0.326, 0.227